## Reaction thermochemistry (calculated, gas phase, 298.15 K, from a machine-learned potential, ±3 kJ/mol)

| reaction | heat of reaction (kJ/mol) | Gibbs energy of reaction (kJ/mol) |
| --- | --- | --- |
| O=C1NCC1C1CC1 + [H][H] = CC(C)C1CNC1=O | -159 | -126 |
| O=C1NCC1C1CC1 + ClCl = O=C1NC(Cl)C1C1CC1 + Cl | -132 | -130 |
| O=C1NCC1C1CC1 + [H][H] = CCCC1CNC1=O | -150 | -119 |
| O=C1NCC1C1CC1 + ClCl = O=C1NCC1C1(Cl)CC1 + Cl | -128 | -125 |
| CC#CC1=CC(NC(C)=O)C1 + [H][H] = CC=CC1=CC(NC(C)=O)C1 | -171 | -130 |
| CC#CC1=CC(NC(C)=O)C1 + C = CC + CC#CC1=CC(NC=O)C1 | 37 | 36 |
| CC#CC1=CC(NC(C)=O)C1 + Br = CC#CC1(Br)CC(NC(C)=O)C1 | -68 | -21 |
| CC#CC1=CC(NC(C)=O)C1 + Cl = CC#CC1(Cl)CC(NC(C)=O)C1 | -59 | -13 |
| CC#CC1=CC(NC(C)=O)C1 + O = CC#CC1=CC(N)C1 + CC(=O)O | 21 | 16 |
| CC#CC1=CC(NC(C)=O)C1 + Br = CC#CC1CC(NC(C)=O)C1Br | -77 | -30 |
| CC#CC1=CC(NC(C)=O)C1 + ClCl = CC#CC1=CC(NC(=O)CCl)C1 + Cl | -114 | -109 |
| CC#CC1=CC(NC(C)=O)C1 + [H][H] = CC#CC1CC(NC(C)=O)C1 | -123 | -85 |
| C#CCC(O)CC1CC1 + ClCl = C#CCC(O)C(Cl)C1CC1 + Cl | -133 | -128 |
| C#CCC(O)CC1CC1 + [H][H] = C=CCC(O)CC1CC1 | -165 | -127 |
| C#CCC(O)CC1CC1 = C#CCC=CC1CC1 + O | 51 | 4 |
| C#CCC(O)CC1CC1 + C = C#C + CCC(O)CC1CC1 | 33 | 33 |
| C#CCC(O)CC1CC1 = C#CCC(=O)CC1CC1 + [H][H] | 70 | 33 |
| C#CCC(O)CC1CC1 = C#CC=CCC1CC1 + O | 40 | -7 |
| C#CCC(O)CC1CC1 + ClCl = C#CCC(O)CC1CC1Cl + Cl | -118 | -116 |
| C#CCC(O)CC1CC1 + [H][H] = C#CCC(O)CCCC | -148 | -115 |
| CCC=COCc1ccc(C)cc1 + O = CCC(O)COCc1ccc(C)cc1 | -42 | 6 |
| CCC=COCc1ccc(C)cc1 + Cl = CCC(Cl)COCc1ccc(C)cc1 | -57 | -11 |
| CCC=COCc1ccc(C)cc1 + [H][H] = CCCCOCc1ccc(C)cc1 | -111 | -74 |
| CCC=COCc1ccc(C)cc1 + C = C=COCc1ccc(C)cc1 + CCC | 15 | 7 |
| CCC=COCc1ccc(C)cc1 + Br = CCCC(Br)OCc1ccc(C)cc1 | -83 | -37 |
| CCC=COCc1ccc(C)cc1 + ClCl = CCC=COCc1ccc(C)c(Cl)c1 + Cl | -127 | -121 |
| CCC=COCc1ccc(C)cc1 + BrBr = CCC(Br)C(Br)OCc1ccc(C)cc1 | -135 | -84 |
| CCC=COCc1ccc(C)cc1 + Br = CCC(Br)COCc1ccc(C)cc1 | -65 | -18 |
| COc1ccon1 + O[N+](=O)[O-] = COc1nocc1[N+](=O)[O-] + O | -91 | -86 |
| COc1ccon1 + ClCl = COc1nocc1Cl + Cl | -99 | -97 |
| COc1ccon1 + O[N+](=O)[O-] = COc1cc([N+](=O)[O-])on1 + O | -89 | -84 |
| COc1ccon1 + ClCl = ClCOc1ccon1 + Cl | -117 | -116 |
| COc1ccon1 + ClCl = COc1cc(Cl)on1 + Cl | -110 | -109 |
| CSc1cc2ccc(Br)cc2o1 + ClCl = ClCSc1cc2ccc(Br)cc2o1 + Cl | -110 | -105 |
| CSc1cc2ccc(Br)cc2o1 + O[N+](=O)[O-] = CSc1cc2cc([N+](=O)[O-])c(Br)cc2o1 + O | -97 | -91 |
| CSc1cc2ccc(Br)cc2o1 + O[N+](=O)[O-] = CSc1cc2c([N+](=O)[O-])cc(Br)cc2o1 + O | -124 | -116 |
| CSc1cc2ccc(Br)cc2o1 + ClCl = CSc1cc2ccc(Br)c(Cl)c2o1 + Cl | -108 | -105 |
| CSc1cc2ccc(Br)cc2o1 + ClCl = CSc1cc2cc(Cl)c(Br)cc2o1 + Cl | -110 | -106 |
| CSc1cc2ccc(Br)cc2o1 + Cl = CSc1cc2ccc(Cl)cc2o1 + Br | 5 | 5 |
| CSc1cc2ccc(Br)cc2o1 + OO = CS(=O)c1cc2ccc(Br)cc2o1 + O | -196 | -189 |
| O=C(O)Cc1cccc(C(F)(F)F)c1 + ClCl = O=C(O)Cc1ccc(Cl)c(C(F)(F)F)c1 + Cl | -108 | -105 |
| O=C(O)Cc1cccc(C(F)(F)F)c1 + CO = COC(=O)Cc1cccc(C(F)(F)F)c1 + O | -22 | -17 |
| O=C(O)Cc1cccc(C(F)(F)F)c1 + CN = CNC(=O)Cc1cccc(C(F)(F)F)c1 + O | -33 | -30 |
| O=C(O)Cc1cccc(C(F)(F)F)c1 + C = Cc1cccc(CC(=O)O)c1 + FC(F)F | 21 | 10 |
| O=C(O)Cc1cccc(C(F)(F)F)c1 + O[N+](=O)[O-] = O=C(O)Cc1cc(C(F)(F)F)ccc1[N+](=O)[O-] + O | -116 | -107 |
| O=C(O)Cc1cccc(C(F)(F)F)c1 + C = CC(=O)O + Cc1cccc(C(F)(F)F)c1 | 2 | -13 |
| O=C(O)Cc1cccc(C(F)(F)F)c1 = Cc1cccc(C(F)(F)F)c1 + O=C=O | -37 | -84 |
| O=C(O)Cc1cccc(C(F)(F)F)c1 + ClCl = O=C(O)C(Cl)c1cccc(C(F)(F)F)c1 + Cl | -102 | -99 |
| FC(F)(F)c1c[nH]c(C2CC2)n1 + O[N+](=O)[O-] = O=[N+]([O-])c1[nH]c(C2CC2)nc1C(F)(F)F + O | -97 | -89 |
| FC(F)(F)c1c[nH]c(C2CC2)n1 + C = Cc1c[nH]c(C2CC2)n1 + FC(F)F | 20 | 12 |
| FC(F)(F)c1c[nH]c(C2CC2)n1 + [H][H] = CCCc1nc(C(F)(F)F)c[nH]1 | -147 | -114 |
| FC(F)(F)c1c[nH]c(C2CC2)n1 + ClCl = FC(F)(F)c1c[nH]c(C2CC2Cl)n1 + Cl | -116 | -114 |
| FC(F)(F)c1c[nH]c(C2CC2)n1 + ClCl = FC(F)(F)c1nc(C2CC2)[nH]c1Cl + Cl | -100 | -97 |
| FC(F)(F)c1c[nH]c(C2CC2)n1 + ClCl = FC(F)(F)c1c[nH]c(C2(Cl)CC2)n1 + Cl | -121 | -117 |
| FC(F)(F)c1c[nH]c(C2CC2)n1 + [H][H] = CC(C)c1nc(C(F)(F)F)c[nH]1 | -152 | -119 |
| CCC1CCOCC1 + C = CC + CC1CCOCC1 | 18 | 15 |
| CCC1CCOCC1 + ClCl = ClCCC1CCOCC1 + Cl | -122 | -119 |
| CCC1CCOCC1 + ClCl = CCC1CCOCC1Cl + Cl | -132 | -130 |
| CNc1n[nH]cc1O + ClCl = CNc1n[nH]c(Cl)c1O + Cl | -112 | -114 |
| CNc1n[nH]cc1O + ClCl = Oc1c[nH]nc1NCCl + Cl | -139 | -132 |
| CNc1n[nH]cc1O + O[N+](=O)[O-] = CNc1n[nH]c([N+](=O)[O-])c1O + O | -134 | -127 |
| OCCCCCOc1ccccc1 + C = CCCCOc1ccccc1 + CCO | 11 | -4 |
| OCCCCCOc1ccccc1 = C=CCCCOc1ccccc1 + O | 33 | -18 |
| OCCCCCOc1ccccc1 + ClCl = OCCCCCOc1ccc(Cl)cc1 + Cl | -120 | -123 |
| OCCCCCOc1ccccc1 + O[N+](=O)[O-] = O=[N+]([O-])c1ccccc1OCCCCCO + O | -117 | -109 |
| OCCCCCOc1ccccc1 + ClCl = OC(Cl)CCCCOc1ccccc1 + Cl | -144 | -145 |
| OCCCCCOc1ccccc1 + O[N+](=O)[O-] = O=[N+]([O-])c1ccc(OCCCCCO)cc1 + O | -130 | -128 |
| OCCCCCOc1ccccc1 + ClCl = OCCC(Cl)CCOc1ccccc1 + Cl | -134 | -134 |
| OCCCCCOc1ccccc1 + C = CCCCCO + COc1ccccc1 | 25 | 10 |
| COc1ccc(C=CC=CC=O)cc1 + Br = COc1ccc(C=CCC(Br)C=O)cc1 | -27 | 19 |
| COc1ccc(C=CC=CC=O)cc1 + C#N = COc1ccc(C=CC=CC(O)C#N)cc1 | -35 | 12 |
| COc1ccc(C=CC=CC=O)cc1 + BrBr = COc1ccc(C=CC(Br)C(Br)C=O)cc1 | -74 | -26 |
| COc1ccc(C=CC=CC=O)cc1 + O = COc1ccc(C=CC=CC(O)O)cc1 | -8 | 39 |
| COc1ccc(C=CC=CC=O)cc1 + NO = COc1ccc(C=CC=CC=NO)cc1 + O | -56 | -49 |
| COc1ccc(C=CC=CC=O)cc1 + CO = COc1ccc(C=CC=CC(O)OC)cc1 | -28 | 26 |
| COc1ccc(C=CC=CC=O)cc1 + [H][H] = COc1ccc(CCC=CC=O)cc1 | -85 | -49 |
| COc1ccc(C=CC=CC=O)cc1 + [H][H] = COc1ccc(C=CCCC=O)cc1 | -83 | -48 |